# Deprotonation enthalpies of Nc1ccc(CCC=O)cc1, calculated (isolated molecules, 298.15 K, ±2 kJ/mol)

| ion formed | atom | deprotonation enthalpy (kJ/mol) |
| --- | --- | --- |
| Nc1ccc(C[CH-]C=O)cc1 | C | 1507 |
| [NH-]c1ccc(CCC=O)cc1 | N | 1520 |